Computed tautomeric equilibria (gas phase, 298.15 K, ±1 kcal/mol)

| tautomer A | tautomer B | ΔH (A to B) (kcal/mol) | ΔG (A to B) (kcal/mol) |
| --- | --- | --- | --- |
| CC(C)(C)C1SCCCC1NC(=O)N(CO)c1cncnn1 | CC(C)(C)C1SCCCC1N=C(O)N(CO)c1cncnn1 | 19.3 | 19.7 |
| CC(C)(C)C1SCCc2c(F)oc(C(=O)Nc3cc(CN)[nH]n3)c21 | CC(C)(C)C1SCCc2c(F)oc(C(O)=NC3=NN=C(CN)C3)c21 | 23.3 | 23.4 |
| CC(C)(C)C1SCCc2c(F)oc(C(=O)Nc3cc(CN)[nH]n3)c21 | CC(C)(C)C1SCCc2c(F)oc(C(=O)Nc3cc(CN)n[nH]3)c21 | 2.3 | 2.1 |
| CC(C)(C)C1SCCc2c(F)oc(C(=O)Nc3cc(CN)[nH]n3)c21 | CC(C)(C)C1SCCc2c(F)oc(C(=O)N=C3CC(CN)=NN3)c21 | 15.9 | 15.9 |
| CC(C)(C)C1SCCc2c(F)oc(C(=O)Nc3cc(CN)[nH]n3)c21 | CC(C)(C)C1SCCc2c(F)oc(C(=O)N=c3cc(CN)[nH][nH]3)c21 | 18.3 | 18.8 |
| CC(C)(C)CC(C)(C)C1(C(F)(F)F)CCNc2n[nH]nc2C1NO | CC(C)(C)CC(C)(C)C1(C(F)(F)F)CCNc2nn[nH]c2C1NO | 4.1 | 3.5 |
| CC(C)(C)CC(C)(C)C1(C(F)(F)F)CCNc2n[nH]nc2C1NO | CC(C)(C)CC(C)(C)C1(C(F)(F)F)CCN=C2NNN=C2C1NO | 24.3 | 23.7 |
| CC(C)(C)CC(C)(C)C1(C(F)(F)F)CCNc2n[nH]nc2C1NO | CC(C)(C)CC(C)(C)C1(C(F)(F)F)CCNc2[nH]nnc2C1NO | 4.2 | 4.3 |
| CC(C)(C)CC(C)(C)c1nc[nH]c1C(Nc1nnco1)[Si](C)(C)C | CC(C)(C)CC(C)(C)c1nc[nH]c1C(N=c1[nH]nco1)[Si](C)(C)C | 8.8 | 8.0 |
| CC(C)(C)CC(C)(C)c1nc[nH]c1C(Nc1nnco1)[Si](C)(C)C | CC(C)(C)CC(C)(C)c1[nH]cnc1C(N=c1[nH]nco1)[Si](C)(C)C | 7.5 | 7.1 |
| CC(C)(C)CC(C)(C)c1nc[nH]c1C(Nc1nnco1)[Si](C)(C)C | CC(C)(C)CC(C)(C)c1[nH]cnc1C(Nc1nnco1)[Si](C)(C)C | 1.2 | 0.4 |
| CC(C)(C)CC(C)(CC=Nc1nn[nH]n1)c1ccccc1 | CC(C)(C)CC(C)(C=CN=c1[nH]nn[nH]1)c1ccccc1 | 13.9 | 13.0 |
| CC(C)(C)CC(C)(CC=Nc1nn[nH]n1)c1ccccc1 | CC(C)(C)CC(C)(C=CN=c1nn[nH][nH]1)c1ccccc1 | 32.2 | 32.0 |
| CC(C)(C)CC(C)(CC=Nc1nn[nH]n1)c1ccccc1 | CC(C)(C)CC(C)(C=CNc1nnn[nH]1)c1ccccc1 | 2.5 | 2.5 |
| CC(C)(C)CC(C)(CC=Nc1nn[nH]n1)c1ccccc1 | CC(C)(C)CC(C)(C=CNc1nn[nH]n1)c1ccccc1 | 1.9 | 1.5 |